Isomers, computed (gas phase, 298.15 K)

C7H8BrNS (±0.8 kJ/mol)

| isomer | ΔH relative to the lowest isomer listed (kJ/mol) |
| --- | --- |
| C/N=C(\CBr)c1cccs1 | 0.0 |
| C/N=C(/CBr)c1cccs1 | 6.2 |

C8H13BN2O2 (±2 kJ/mol)

| isomer | ΔH relative to the lowest isomer listed (kJ/mol) |
| --- | --- |
| Nc1ccc([C@@H](N)CB(O)O)cc1 | 0.0 |
| CC(C)(C)c1nccc(B(O)O)n1 | 1.3 |
| CNc1cccc([C@@H](C)B(O)O)n1 | 4.3 |
| C[C@@H]1c2nc[nH]c2CC[C@H]1B(O)O | 4.5 |
| NC[C@@H](Cc1ccncc1)B(O)O | 42.9 |
| NC[C@@H](CB(O)O)c1ccncc1 | 45.9 |